# Bond lengths and angles, calculated (isolated molecules, atoms numbered as in the SMILES, hydrogens last)

## CC#CCC(=O)C[Si](C)(C)C

bond,length (Å)
C1-C2,1.460
C2#C3,1.206
C3-C4,1.459
C4-C5,1.535
C5=O6,1.214
C5-C7,1.489
C7-Si8,1.899
Si8-C9,1.862
Si8-C10,1.866
Si8-C11,1.867

angle,value (degrees)
C1-C2-C3,179.8
C2-C3-C4,179.7
C3-C4-C5,117.0
C4-C5-O6,117.8
C4-C5-C7,119.5
O6-C5-C7,122.7
C5-C7-Si8,110.8
C7-Si8-C9,107.8
C7-Si8-C10,107.4
C7-Si8-C11,110.1
C9-Si8-C10,111.2
C9-Si8-C11,110.0
C10-Si8-C11,110.2

## Br[C@H]1NCC[C@H](/N=C/[C@@]23CCCCO[C@H]2CCCC3)S1

bond,length (Å)
Br1-C2,1.978
C2-N3,1.424
N3-C4,1.458
C4-C5,1.526
C5-C6,1.522
C6-N7,1.440
N7=C8,1.269
C8-C9,1.506
C9-C10,1.544
C10-C11,1.530
C11-C12,1.540
C12-C13,1.518
C13-O14,1.419
O14-C15,1.414
C15-C16,1.518
C16-C17,1.523
C17-C18,1.523
C18-C19,1.524
C6-S20,1.841
S20-C2,1.813
C15-C9,1.543
C19-C9,1.535

angle,value (degrees)
Br1-C2-N3,108.7
Br1-C2-S20,111.1
N3-C2-S20,116.9
C2-N3-C4,115.5
N3-C4-C5,115.3
C4-C5-C6,112.5
C5-C6-N7,109.4
C5-C6-S20,110.1
N7-C6-S20,114.5
C6-N7-C8,120.4
N7-C8-C9,122.4
C8-C9-C10,108.3
C8-C9-C15,109.6
C8-C9-C19,112.1

## Br[C@H]1NCC[C@H](/N=C\[C@@]23CCCCO[C@@H]2CCCC3)S1

bond,length (Å)
Br1-C2,2.093
C2-N3,1.395
N3-C4,1.459
C4-C5,1.520
C5-C6,1.519
C6-N7,1.446
N7=C8,1.275
C8-C9,1.529
C9-C10,1.548
C10-C11,1.530
C11-C12,1.529
C12-C13,1.520
C13-O14,1.418
O14-C15,1.417
C15-C16,1.518
C16-C17,1.537
C17-C18,1.531
C18-C19,1.527
C6-S20,1.822
S20-C2,1.779
C15-C9,1.553
C19-C9,1.558

angle,value (degrees)
Br1-C2-N3,111.4
Br1-C2-S20,109.1
N3-C2-S20,115.0
C2-N3-C4,117.4
N3-C4-C5,111.7
C4-C5-C6,111.1
C5-C6-N7,110.6
C5-C6-S20,109.9
N7-C6-S20,105.4
C6-N7-C8,120.8
N7-C8-C9,131.6
C8-C9-C10,106.6
C8-C9-C15,104.8
C8-C9-C19,111.3